Reaction enthalpies from bond strengths, calculated (isolated molecules, 298.15 K, bond dissociation enthalpies in kJ/mol, ±2 kJ/mol)

COC(=O)C(N)C1CC1 + Cl (hydrogen chloride) -> COC(=O)Cl + NCC1CC1 (aminomethylcyclopropane)
Broken: C-C in COC(=O)C(N)C1CC1 358, Cl-H in Cl (hydrogen chloride) 431
Formed: C-Cl in COC(=O)Cl 360, C-H in NCC1CC1 (aminomethylcyclopropane) 382
ΔH = 789 - 742 = 47 kJ/mol